Tautomers, computed (gas phase, 298.15 K, from a machine-learned potential, ±1.5 kJ/mol)

| tautomer A | tautomer B | ΔH (A to B) (kJ/mol) | ΔG (A to B) (kJ/mol) |
| --- | --- | --- | --- |
| C1Cc2n[nH]nc2N1 | C1Cc2[nH]nnc2N1 | 28.1 | 28.5 |
| C1Cc2n[nH]nc2N1 | C1CC2=NNNC2=N1 | 80.5 | 79.7 |
| C1Cc2n[nH]nc2N1 | C1CC2N=NN=C2N1 | 67.3 | 67.5 |
| C1Cc2n[nH]nc2N1 | C1Cc2nn[nH]c2N1 | 29.9 | 29.9 |